Conformers, calculated (gas phase, atoms numbered as in the SMILES, hydrogens last, from a machine-learned potential, ±0.4 kJ/mol)

**CSSCc1ccc(C(F)(F)F)cc1**

conformer: shape | ΔE (kJ/mol)
- 1: C1-S2-S3-C4 91°; S2-S3-C4-C5 -60°; S3-C4-C5-C6 103°; C7-C8-C9-F10 32° | 0.00
- 2: C1-S2-S3-C4 87°; S2-S3-C4-C5 66°; S3-C4-C5-C6 -100°; C7-C8-C9-F10 -90° | 6.47
- 3: C1-S2-S3-C4 86°; S2-S3-C4-C5 -180°; S3-C4-C5-C6 -88°; C7-C8-C9-F10 -152° | 8.14

**CSSCc1ccccc1**

- 1: C1-S2-S3-C4 90°; S2-S3-C4-C5 -60°; S3-C4-C5-C6 -74° | 0.00
- 2: C1-S2-S3-C4 -86°; S2-S3-C4-C5 -65°; S3-C4-C5-C6 -78° | 7.48
- 3: C1-S2-S3-C4 85°; S2-S3-C4-C5 -179°; S3-C4-C5-C6 -88° | 7.69

**CSSCc1cccs1**

- 1: C1-S2-S3-C4 90°; S2-S3-C4-C5 -58°; S3-C4-C5-C6 102° | 0.00
- 2: C1-S2-S3-C4 89°; S2-S3-C4-C5 -61°; S3-C4-C5-C6 -75° | 2.83
- 3: C1-S2-S3-C4 85°; S2-S3-C4-C5 63°; S3-C4-C5-C6 -99° | 8.27
- 4: C1-S2-S3-C4 86°; S2-S3-C4-C5 -178°; S3-C4-C5-C6 -82° | 9.41
- 5: C1-S2-S3-C4 85°; S2-S3-C4-C5 177°; S3-C4-C5-C6 87° | 9.61

17
CSSCc1cccs1 conformer 1, 0.00 kJ/mol
C -0.111 -2.323 0.494
S -0.034 -1.536 2.123
S 1.673 -0.447 2.031
C 1.099 1.168 1.381
C 0.421 1.077 0.064
C -0.926 1.107 -0.172
C -1.256 0.892 -1.538
C -0.148 0.698 -2.314
S 1.292 0.780 -1.391
H -0.966 -2.997 0.531
H 0.796 -2.893 0.317
H -0.261 -1.585 -0.289
H 0.425 1.610 2.112
H 2.009 1.770 1.339
H -1.650 1.265 0.614
H -2.262 0.885 -1.927
H -0.101 0.527 -3.376

17
CSSCc1cccs1 conformer 2, 2.83 kJ/mol
C 1.943 -0.370 -1.423
S 1.193 1.050 -2.257
S -0.745 0.495 -2.464
C -1.526 1.088 -0.917
C -0.959 0.483 0.318
C -1.158 -0.779 0.812
C -0.392 -1.043 1.977
C 0.376 0.026 2.349
S 0.168 1.347 1.284
H 1.584 -0.458 -0.401
H 3.016 -0.181 -1.420
H 1.734 -1.277 -1.983
H -1.461 2.174 -0.899
H -2.574 0.809 -1.035
H -1.821 -1.493 0.346
H -0.414 -1.976 2.519
H 1.038 0.107 3.194

17
CSSCc1cccs1 conformer 3, 8.27 kJ/mol
C -1.455 2.083 -2.121
S -1.640 0.366 -1.584
S 0.090 -0.470 -2.227
C 1.253 -0.103 -0.857
C 0.882 -0.730 0.437
C 0.234 -0.143 1.489
C -0.020 -1.045 2.557
C 0.439 -2.303 2.293
S 1.177 -2.396 0.751
H -2.360 2.603 -1.811
H -1.354 2.133 -3.201
H -0.596 2.546 -1.641
H 2.212 -0.466 -1.229
H 1.322 0.977 -0.742
H -0.054 0.897 1.488
H -0.518 -0.775 3.475
H 0.389 -3.176 2.922

17
CSSCc1cccs1 conformer 4, 9.41 kJ/mol
C 0.997 3.714 -0.172
S -0.043 2.980 -1.456
S 0.426 1.010 -1.318
C -0.724 0.423 -0.017
C -0.448 -1.019 0.234
C -0.902 -2.097 -0.477
C -0.392 -3.332 0.006
C 0.445 -3.167 1.073
S 0.617 -1.517 1.488
H 0.794 4.784 -0.184
H 2.046 3.536 -0.391
H 0.742 3.313 0.806
H -0.571 1.023 0.877
H -1.742 0.568 -0.373
H -1.574 -2.001 -1.317
H -0.635 -4.294 -0.415
H 0.963 -3.924 1.635

**C[Si](C)(C)CSSCB(O)O**

- 1: C1-Si2-C5-S6 -66°; Si2-C5-S6-S7 177°; C5-S6-S7-C8 -78°; S6-S7-C8-B9 -64°; S7-C8-B9-O10 -130° | 0.00
- 2: C1-Si2-C5-S6 65°; Si2-C5-S6-S7 180°; C5-S6-S7-C8 83°; S6-S7-C8-B9 64°; S7-C8-B9-O10 22° | 0.43
- 3: C1-Si2-C5-S6 -58°; Si2-C5-S6-S7 -176°; C5-S6-S7-C8 -90°; S6-S7-C8-B9 79°; S7-C8-B9-O10 18° | 2.79

**C[Si](C)(C)CSSCC(N)=O**

- 1: C1-Si2-C5-S6 63°; Si2-C5-S6-S7 -179°; C5-S6-S7-C8 80°; S6-S7-C8-C9 62°; S7-C8-C9-N10 34° | 0.00
- 2: C1-Si2-C5-S6 -64°; Si2-C5-S6-S7 176°; C5-S6-S7-C8 -81°; S6-S7-C8-C9 -61°; S7-C8-C9-N10 -36° | 0.04
- 3: C1-Si2-C5-S6 60°; Si2-C5-S6-S7 177°; C5-S6-S7-C8 -83°; S6-S7-C8-C9 74°; S7-C8-C9-N10 45° | 1.92
- 4: C1-Si2-C5-S6 -64°; Si2-C5-S6-S7 172°; C5-S6-S7-C8 -96°; S6-S7-C8-C9 68°; S7-C8-C9-N10 -90° | 3.58
- 5: C1-Si2-C5-S6 179°; Si2-C5-S6-S7 -86°; C5-S6-S7-C8 -85°; S6-S7-C8-C9 -63°; S7-C8-C9-N10 -34° | 5.42

**C[Si](C)(C)CSSC[C@H]1CO1**

- 1: C1-Si2-C5-S6 -63°; Si2-C5-S6-S7 165°; C5-S6-S7-C8 -88°; S6-S7-C8-C9 81°; S7-C8-C9-C10 -151° | 0.00
- 2: C1-Si2-C5-S6 -63°; Si2-C5-S6-S7 174°; C5-S6-S7-C8 -87°; S6-S7-C8-C9 79°; S7-C8-C9-C10 -153° | 0.00
- 3: C1-Si2-C5-S6 -59°; Si2-C5-S6-S7 177°; C5-S6-S7-C8 84°; S6-S7-C8-C9 71°; S7-C8-C9-C10 94° | 3.42
- 4: C1-Si2-C5-S6 -177°; Si2-C5-S6-S7 86°; C5-S6-S7-C8 93°; S6-S7-C8-C9 -72°; S7-C8-C9-C10 97° | 4.64
- 5: C1-Si2-C5-S6 61°; Si2-C5-S6-S7 -178°; C5-S6-S7-C8 -93°; S6-S7-C8-C9 64°; S7-C8-C9-C10 85° | 4.85